Conformers, computed (gas phase, atoms numbered as in the SMILES, hydrogens last, ±0.4 kJ/mol):

**C#Cc1cc(O[C@@H](CN)S(N)(=O)=O)ncc1C(F)(F)F**

conformer: shape | energy above the lowest (kJ/mol)
1: C4-C5-O6-C7 -175°; C5-O6-C7-C8 143°; O6-C7-C8-N9 -65°; C7-C8-N9-H26 -62°; O6-C7-S10-N11 50° | 0.0
2: C4-C5-O6-C7 177°; C5-O6-C7-C8 93°; O6-C7-C8-N9 48°; C7-C8-N9-H26 -59°; O6-C7-S10-N11 59° | 1.0
3: C4-C5-O6-C7 169°; C5-O6-C7-C8 142°; O6-C7-C8-N9 -169°; C7-C8-N9-H26 65°; O6-C7-S10-N11 -61°; hydrogen bond N9-H···O13 2.28 Å | 1.6
4: C4-C5-O6-C7 174°; C5-O6-C7-C8 93°; O6-C7-C8-N9 61°; C7-C8-N9-H26 -66°; O6-C7-S10-N11 -52° | 2.3
5: C4-C5-O6-C7 174°; C5-O6-C7-C8 137°; O6-C7-C8-N9 -166°; C7-C8-N9-H26 -65°; O6-C7-S10-N11 58° | 3.5

**C=C[C@@]12CSCC[C@@H]1[C@@H](S)CC[C@]2(Br)NN**

1: C1-C2-C3-C4 -16°; C8-C9-S10-H28 -42°; C12-C13-N15-N16 55°; C13-N15-N16-H34 37° | 0.0
2: C1-C2-C3-C4 -19°; C8-C9-S10-H28 -168°; C12-C13-N15-N16 49°; C13-N15-N16-H34 -166° | 0.9
3: C1-C2-C3-C4 -78°; C8-C9-S10-H28 57°; C12-C13-N15-N16 49°; C13-N15-N16-H34 -164° | 2.5
4: C1-C2-C3-C4 18°; C8-C9-S10-H28 -170°; C12-C13-N15-N16 164°; C13-N15-N16-H34 -34° | 3.1
5: C1-C2-C3-C4 18°; C8-C9-S10-H28 -165°; C12-C13-N15-N16 169°; C13-N15-N16-H34 168° | 6.4

**C=C[C@@]12CSCC[C@@H]1[C@H](S)CC[C@@]2(Br)NN**

1: C1-C2-C3-C4 -67°; C8-C9-S10-H28 161°; C12-C13-N15-N16 -55°; C13-N15-N16-H34 80°; C2 on C3 equatorial; C13 on C3 axial; C9 on C8 equatorial; C2 on C3 axial; C4 on C3 equatorial; C7 on C8 axial; S10 on C9 equatorial; Br14 on C13 axial; N15 on C13 equatorial | 0.0
2: C1-C2-C3-C4 121°; C8-C9-S10-H28 -76°; C12-C13-N15-N16 -172°; C13-N15-N16-H34 -80° | 0.7
3: C1-C2-C3-C4 -68°; C8-C9-S10-H28 -78°; C12-C13-N15-N16 -49°; C13-N15-N16-H34 -81°; C2 on C3 equatorial; C13 on C3 axial; C9 on C8 equatorial; C2 on C3 axial; C4 on C3 equatorial; C7 on C8 axial; S10 on C9 equatorial; Br14 on C13 axial; N15 on C13 equatorial | 0.8
4: C1-C2-C3-C4 130°; C8-C9-S10-H28 160°; C12-C13-N15-N16 -173°; C13-N15-N16-H34 -82° | 1.2

**C=C[C@@]12CSCC[C@@H]1[C@H](S)CC[C@]2(Br)NN**

1: C1-C2-C3-C4 19°; C8-C9-S10-H28 15°; C12-C13-N15-N16 55°; C13-N15-N16-H34 39° | 0.0
2: C1-C2-C3-C4 17°; C8-C9-S10-H28 173°; C12-C13-N15-N16 55°; C13-N15-N16-H34 -79° | 2.9
3: C1-C2-C3-C4 18°; C8-C9-S10-H28 15°; C12-C13-N15-N16 51°; C13-N15-N16-H34 82° | 3.4
4: C1-C2-C3-C4 3°; C8-C9-S10-H28 12°; C12-C13-N15-N16 165°; C13-N15-N16-H34 -37° | 12.4

**C=C[C@@]12CSCC[C@H]1[C@@H](S)CC[C@]2(Br)NN**

1: C1-C2-C3-C4 10°; C8-C9-S10-H28 -165°; C12-C13-N15-N16 49°; C13-N15-N16-H34 77°; C2 on C3 axial; C13 on C3 equatorial; C9 on C8 equatorial; C2 on C3 axial; C4 on C3 equatorial; C7 on C8 equatorial; S10 on C9 axial; Br14 on C13 equatorial; N15 on C13 axial | 0.0
2: C1-C2-C3-C4 14°; C8-C9-S10-H28 -53°; C12-C13-N15-N16 152°; C13-N15-N16-H34 89°; C2 on C3 axial; C13 on C3 equatorial; C9 on C8 equatorial; C2 on C3 axial; C4 on C3 equatorial; C7 on C8 equatorial; S10 on C9 axial; Br14 on C13 equatorial; N15 on C13 axial | 15.6
3: C1-C2-C3-C4 -37°; C8-C9-S10-H28 -49°; C12-C13-N15-N16 54°; C13-N15-N16-H34 80° | 16.6
4: C1-C2-C3-C4 116°; C8-C9-S10-H28 -144°; C12-C13-N15-N16 164°; C13-N15-N16-H34 166°; C2 on C3 axial; C13 on C3 equatorial; C9 on C8 equatorial; C2 on C3 axial; C4 on C3 equatorial; C7 on C8 equatorial; S10 on C9 axial; Br14 on C13 equatorial; N15 on C13 axial | 22.4
5: C1-C2-C3-C4 24°; C8-C9-S10-H28 -45°; C12-C13-N15-N16 165°; C13-N15-N16-H34 -35° | 27.5

**COc1ccc(S(C)(=O)=O)cc1S(N)(=O)=O**

1: C1-O2-C3-C4 2°; C5-C6-S7-C8 -101°; C11-C12-S13-N14 121°; C12-S13-N14-H26 -125° | 0.0
2: C1-O2-C3-C4 4°; C5-C6-S7-C8 95°; C11-C12-S13-N14 123°; C12-S13-N14-H26 -129° | 1.5
3: C1-O2-C3-C4 -74°; C5-C6-S7-C8 96°; C11-C12-S13-N14 -123°; C12-S13-N14-H26 -59° | 2.0
4: C1-O2-C3-C4 74°; C5-C6-S7-C8 99°; C11-C12-S13-N14 125°; C12-S13-N14-H26 -72° | 4.1
5: C1-O2-C3-C4 2°; C5-C6-S7-C8 93°; C11-C12-S13-N14 -1°; C12-S13-N14-H26 119° | 7.8